**Geometry, calculated (gas phase, Å, at the energy minimum)**

C=CC/C=C/S[C@@H](C=C)OC(F)(F)F, C9H11F3OS:

25
C=CC/C=C/S[C@@H](C=C)OC(F)(F)F
C -1.103 3.166 1.408
C -1.074 2.042 2.121
C -2.140 0.994 2.080
C -1.692 -0.328 1.521
C -0.515 -0.537 0.929
S -0.004 -2.141 0.432
C 0.768 -1.736 -1.159
C -0.158 -0.975 -2.049
C 0.098 0.227 -2.560
O 1.974 -0.977 -0.981
C 3.116 -1.675 -1.064
F 4.120 -0.845 -0.850
F 3.187 -2.667 -0.175
F 3.280 -2.233 -2.270
H -1.926 3.383 0.740
H -0.311 3.898 1.477
H -0.232 1.849 2.777
H -2.991 1.356 1.496
H -2.520 0.822 3.092
H -2.386 -1.156 1.617
H 0.208 0.258 0.797
H 1.005 -2.707 -1.596
H -1.100 -1.472 -2.235
H -0.633 0.720 -3.183
H 1.030 0.735 -2.366

Rotational constants (GHz): 0.948, 0.300, 0.290

C=CC/C=C\S[C@@H](C=C)S(C)(=O)=O, C9H14O2S2:

27
C=CC/C=C\S[C@@H](C=C)S(C)(=O)=O
C -2.058 -1.149 2.141
C -2.837 -0.643 1.186
C -2.830 0.802 0.774
C -2.451 0.942 -0.676
C -1.201 1.079 -1.123
S 0.164 1.234 -0.028
C 1.522 0.714 -1.089
C 2.863 1.016 -0.489
C 3.073 1.598 0.690
S 1.436 -1.046 -1.532
C 1.281 -1.888 0.010
O 0.235 -1.246 -2.289
O 2.704 -1.384 -2.115
H -2.093 -2.198 2.398
H -1.372 -0.520 2.693
H -3.509 -1.297 0.641
H -3.821 1.233 0.929
H -2.139 1.354 1.412
H -3.241 0.884 -1.414
H -0.975 1.121 -2.179
H 1.430 1.190 -2.070
H 3.698 0.700 -1.101
H 4.080 1.772 1.037
H 2.264 1.927 1.327
H 1.374 -2.942 -0.240
H 2.094 -1.580 0.663
H 0.310 -1.670 0.444

Rotational constants (GHz): 0.912, 0.433, 0.389

C=CC/C=C/S[C@@H](C=C)c1ccc(C#N)cc1, C15H15NS:

32
C=CC/C=C/S[C@@H](C=C)c1ccc(C#N)cc1
C 0.482 -1.305 -2.601
C -0.617 -1.913 -3.047
C -1.854 -2.172 -2.228
C -1.646 -1.967 -0.762
C -2.230 -0.997 -0.056
S -2.007 -0.838 1.680
C -1.246 0.830 1.720
C -1.175 1.235 3.167
C -0.084 1.652 3.806
C 0.064 0.868 0.983
C 0.273 1.823 -0.009
C 1.473 1.878 -0.706
C 2.482 0.964 -0.409
C 3.717 1.001 -1.138
N 4.710 1.030 -1.734
C 2.284 -0.001 0.584
C 1.081 -0.046 1.268
H 1.331 -1.144 -3.250
H 0.559 -0.949 -1.582
H -0.658 -2.246 -4.078
H -2.665 -1.532 -2.583
H -2.179 -3.201 -2.405
H -0.962 -2.641 -0.258
H -2.900 -0.287 -0.531
H -1.952 1.495 1.214
H -2.118 1.174 3.698
H 0.875 1.729 3.314
H -0.135 1.932 4.847
H -0.512 2.530 -0.244
H 1.628 2.614 -1.481
H 3.069 -0.711 0.802
H 0.915 -0.804 2.021

Rotational constants (GHz): 0.464, 0.377, 0.229

C=CC/C=C\S[C@@H](C=C)c1ccc(C#N)cc1, C15H15NS:

32
C=CC/C=C\S[C@@H](C=C)c1ccc(C#N)cc1
C 0.162 5.541 2.192
C 0.037 4.268 1.822
C 0.927 3.584 0.823
C 1.676 2.447 1.452
C 1.363 1.152 1.340
S -0.023 0.561 0.444
C 0.613 -1.085 -0.059
C 0.871 -1.951 1.134
C 2.087 -2.357 1.496
C -0.405 -1.693 -0.989
C -1.730 -1.870 -0.584
C -2.655 -2.457 -1.433
C -2.259 -2.880 -2.703
C -3.208 -3.500 -3.580
N -3.972 -4.008 -4.288
C -0.939 -2.704 -3.119
C -0.023 -2.112 -2.262
H 0.930 6.175 1.768
H -0.500 5.982 2.923
H -0.738 3.653 2.267
H 0.324 3.200 -0.004
H 1.632 4.310 0.416
H 2.513 2.704 2.091
H 1.937 0.393 1.858
H 1.544 -0.923 -0.603
H 0.000 -2.233 1.715
H 2.234 -2.983 2.364
H 2.963 -2.078 0.927
H -2.041 -1.537 0.398
H -3.680 -2.592 -1.120
H -0.640 -3.031 -4.104
H 1.001 -1.976 -2.583

Rotational constants (GHz): 0.795, 0.170, 0.150

C=CC/C=C/S[C@@H](C=C)c1ccc(N)cc1, C14H17NS:

33
C=CC/C=C/S[C@@H](C=C)c1ccc(N)cc1
C -2.314 0.867 1.510
C -3.435 0.846 0.789
C -3.493 0.760 -0.714
C -2.171 0.996 -1.370
C -1.496 0.060 -2.037
S 0.036 0.382 -2.832
C 1.069 -0.844 -1.930
C 2.398 -0.878 -2.633
C 3.588 -0.747 -2.048
C 1.119 -0.563 -0.455
C 0.734 -1.537 0.460
C 0.764 -1.297 1.830
C 1.180 -0.060 2.318
N 1.256 0.179 3.692
C 1.568 0.924 1.403
C 1.531 0.675 0.041
H -2.355 0.919 2.589
H -1.336 0.823 1.049
H -4.393 0.878 1.296
H -4.219 1.494 -1.076
H -3.883 -0.219 -1.004
H -1.733 1.983 -1.265
H -1.891 -0.947 -2.132
H 0.579 -1.810 -2.086
H 2.342 -1.035 -3.705
H 4.493 -0.801 -2.635
H 3.685 -0.590 -0.983
H 0.399 -2.502 0.101
H 0.455 -2.070 2.521
H 0.628 -0.383 4.243
H 1.192 1.151 3.945
H 1.893 1.891 1.767
H 1.813 1.457 -0.653

Rotational constants (GHz): 0.493, 0.458, 0.266

C=CC/C=C/S[C@@H](O)C=C, C8H12OS:

22
C=CC/C=C/S[C@@H](O)C=C
C -1.613 -2.565 1.510
C -1.160 -2.141 0.332
C -2.010 -1.497 -0.717
C -1.595 -0.093 -1.064
C -0.751 0.639 -0.335
S -0.384 2.311 -0.719
C 1.331 2.395 -0.086
O 1.388 2.253 1.310
C 2.197 1.367 -0.732
C 2.832 0.403 -0.070
H -2.655 -2.457 1.782
H -0.957 -3.030 2.231
H -0.107 -2.253 0.095
H -1.971 -2.096 -1.632
H -3.056 -1.501 -0.397
H -2.030 0.336 -1.960
H -0.292 0.255 0.567
H 1.648 3.396 -0.398
H 0.717 2.829 1.685
H 2.267 1.443 -1.809
H 2.761 0.325 1.005
H 3.437 -0.319 -0.598

Rotational constants (GHz): 1.591, 0.629, 0.539